Calculated conformers (isolated molecules, atoms numbered as in the SMILES, hydrogens last, from a machine-learned potential, ±0.1 kcal/mol)

C1[C@@H]([C@@H]2CO2)[C@@H]1[C@@H]1CO1

conformer: shape, relative energy (kcal/mol)
1: C1-C2-C3-C4 117°; C2-C6-C7-C8 47°, 0.00
2: C1-C2-C3-C4 -125°; C2-C6-C7-C8 47°, 0.47
3: C1-C2-C3-C4 15°; C2-C6-C7-C8 46°, 1.73
4: C1-C2-C3-C4 6°; C2-C6-C7-C8 168°, 2.23
5: C1-C2-C3-C4 7°; C2-C6-C7-C8 -59°, 3.04

19
C1[C@@H]([C@@H]2CO2)[C@@H]1[C@@H]1CO1 conformer 1, 0.00 kcal/mol
C 0.3259 0.5522 -1.6673
C -0.3159 0.7673 -0.3232
C -1.7948 0.6617 -0.1979
C -2.4281 -0.3574 0.6373
O -2.3955 -0.4934 -0.7879
C 0.4915 -0.4664 -0.5724
C 1.8171 -0.6229 0.0851
C 2.0086 -0.3550 1.5094
O 2.4524 0.5810 0.5207
H 1.1804 1.1667 -1.9076
H -0.3221 0.2879 -2.4895
H 0.1473 1.5226 0.2987
H -2.3499 1.5753 -0.3835
H -1.7949 -1.0561 1.1704
H -3.4110 -0.1836 1.0546
H -0.0682 -1.3840 -0.7014
H 2.4988 -1.3197 -0.3912
H 2.8011 -0.8514 2.0535
H 1.1573 -0.0247 2.0924

19
C1[C@@H]([C@@H]2CO2)[C@@H]1[C@@H]1CO1 conformer 2, 0.47 kcal/mol
C 1.2678 0.1499 1.1252
C -0.0930 -0.1336 0.5463
C -1.2823 0.5354 1.1198
C -2.4285 -0.2300 1.6029
O -2.4858 0.4572 0.3476
C 0.8981 0.6787 -0.2317
C 1.5258 0.0892 -1.4465
C 0.7222 -0.5944 -2.4575
O 1.5177 -1.3366 -1.5231
H 1.9599 -0.6774 1.1648
H 1.3350 0.8558 1.9401
H -0.2533 -1.1431 0.1915
H -1.1072 1.5159 1.5539
H -2.4001 -1.3099 1.5269
H -3.0666 0.1768 2.3765
H 0.7054 1.7422 -0.2990
H 2.4653 0.5337 -1.7572
H 1.0662 -0.6424 -3.4819
H -0.3466 -0.6673 -2.2989

19
C1[C@@H]([C@@H]2CO2)[C@@H]1[C@@H]1CO1 conformer 3, 1.73 kcal/mol
C -0.6774 0.9069 -0.9446
C 0.5543 0.2523 -0.3935
C 1.4716 0.9761 0.5236
C 1.1193 2.2202 1.2039
O 2.0062 2.2316 0.0845
C -0.8036 -0.1653 0.1000
C -1.3590 -1.4922 -0.2841
C -0.5587 -2.7138 -0.2244
O -0.8263 -2.0705 -1.4758
H -0.9434 0.6356 -1.9550
H -0.8902 1.9280 -0.6685
H 1.0366 -0.4462 -1.0647
H 2.2149 0.3516 1.0089
H 0.1547 2.6792 1.0271
H 1.5802 2.4509 2.1560
H -1.0703 0.1634 1.0967
H -2.4366 -1.5911 -0.2017
H 0.4701 -2.6439 0.1065
H -1.0422 -3.6730 -0.0949

19
C1[C@@H]([C@@H]2CO2)[C@@H]1[C@@H]1CO1 conformer 4, 2.23 kcal/mol
C -0.4082 1.3067 0.0581
C 0.5262 0.4601 -0.7509
C 1.9648 0.3265 -0.4100
C 2.5693 0.8993 0.7909
O 2.7774 1.5045 -0.4857
C -0.5028 -0.1922 0.1360
C -1.6590 -0.8768 -0.4853
C -2.5495 -1.7425 0.2834
O -1.5700 -2.2996 -0.6004
H -1.1841 1.8305 -0.4803
H -0.0237 1.8336 0.9166
H 0.3187 0.4164 -1.8126
H 2.4488 -0.5489 -0.8302
H 3.4413 0.4228 1.2203
H 1.9670 1.4802 1.4770
H -0.1258 -0.6581 1.0371
H -2.0634 -0.3916 -1.3695
H -2.3504 -1.8960 1.3367
H -3.5766 -1.8752 -0.0312

C1[C@@H]([C@@H]2CO2)[C@H]1[C@H]1CO1

1: C1-C2-C3-C4 111°; C2-C6-C7-C8 -160°, 0.00
2: C1-C2-C3-C4 -130°; C2-C6-C7-C8 78°, 1.26
3: C1-C2-C3-C4 -6°; C2-C6-C7-C8 77°, 2.41
4: C1-C2-C3-C4 -4°; C2-C6-C7-C8 -42°, 2.50

19
C1[C@@H]([C@@H]2CO2)[C@H]1[C@H]1CO1 conformer 1, 0.00 kcal/mol
C -1.5472 0.1972 1.0292
C -0.7572 1.1775 0.2078
C 0.5431 1.7022 0.7115
C 1.8357 1.3697 0.1131
O 1.4218 0.7839 1.3596
C -0.9780 -0.2244 -0.3009
C 0.0925 -1.2509 -0.3470
C -0.0313 -2.4146 -1.2217
O 0.8301 -1.3296 -1.5797
H -2.6141 0.3258 1.1230
H -1.0445 -0.1944 1.9022
H -1.3361 1.9330 -0.3078
H 0.4639 2.6531 1.2294
H 2.6583 2.0673 0.1996
H 1.8654 0.6819 -0.7218
H -1.6775 -0.2924 -1.1238
H 0.7127 -1.3347 0.5352
H -0.9146 -2.5150 -1.8408
H 0.4771 -3.3356 -0.9671

19
C1[C@@H]([C@@H]2CO2)[C@H]1[C@H]1CO1 conformer 2, 1.26 kcal/mol
C 1.3876 -0.8386 0.3772
C 0.5589 -0.5070 -0.8355
C -0.9118 -0.6818 -0.7657
C -1.6426 -1.4113 -1.7991
O -1.6777 0.0187 -1.7532
C 1.2170 0.5916 -0.0363
C 0.3925 1.5612 0.7313
C -0.2317 1.2708 2.0212
O 0.9538 2.0606 1.9522
H 2.3530 -1.2954 0.2273
H 0.8568 -1.1815 1.2532
H 0.9876 -0.7119 -1.8067
H -1.3487 -0.6436 0.2267
H -2.5780 -1.8995 -1.5574
H -1.0918 -1.8252 -2.6346
H 2.0745 1.0479 -0.5132
H -0.0706 2.3366 0.1300
H -1.1276 1.8093 2.3036
H -0.1012 0.2990 2.4790

19
C1[C@@H]([C@@H]2CO2)[C@H]1[C@H]1CO1 conformer 3, 2.41 kcal/mol
C 1.1598 -0.1772 -1.1255
C -0.3057 -0.4389 -1.3108
C -1.1181 -1.1768 -0.3081
C -0.5713 -1.8237 0.8830
O -0.9431 -2.5987 -0.2555
C 0.1875 0.9604 -1.0202
C -0.1279 1.6220 0.2732
C 0.5502 1.3326 1.5353
O 0.8652 2.5127 0.7986
H 1.7888 -0.2171 -2.0008
H 1.6290 -0.5303 -0.2209
H -0.6331 -0.6100 -2.3279
H -2.1632 -0.8851 -0.2656
H -1.2050 -1.9498 1.7520
H 0.4925 -1.7869 1.0762
H 0.1612 1.6425 -1.8598
H -1.1313 2.0305 0.3440
H 0.0237 1.4990 2.4669
H 1.3409 0.5949 1.5657

19
C1[C@@H]([C@@H]2CO2)[C@H]1[C@H]1CO1 conformer 4, 2.50 kcal/mol
C 0.4687 1.0160 -1.3871
C 0.3133 1.2438 0.0886
C -0.9233 0.8903 0.8372
C -2.1302 0.3604 0.2211
O -2.0603 1.7366 0.6044
C 1.3269 0.2466 -0.4187
C 1.1913 -1.2342 -0.3334
C 0.6849 -1.9448 0.8404
O -0.1227 -1.7893 -0.3329
H 0.9182 1.7954 -1.9820
H -0.3052 0.4455 -1.8781
H 0.7619 2.1582 0.4570
H -0.7755 0.6823 1.8928
H -2.7988 -0.2509 0.8139
H -2.1485 0.1815 -0.8441
H 2.3576 0.5679 -0.3375
H 1.8801 -1.7743 -0.9760
H 1.0078 -2.9587 1.0376
H 0.3536 -1.3724 1.6969

C=C(C)[C@@H]1C[C@@H]1Br

1: C1-C2-C4-C5 -26°, 0.00
2: C1-C2-C4-C5 141°, 2.63

16
C=C(C)[C@@H]1C[C@@H]1Br conformer 1, 0.00 kcal/mol
C -1.1809 -0.8706 1.1439
C -0.3708 0.1074 0.7373
C 0.4162 0.9570 1.6895
C -0.1837 0.4477 -0.6979
C -0.3810 -0.5578 -1.7993
C 0.9942 -0.0670 -1.4810
Br 2.2440 -1.2622 -0.6727
H -1.7452 -1.4672 0.4418
H -1.2944 -1.0949 2.1953
H 0.1818 2.0134 1.5463
H 0.2059 0.6926 2.7233
H 1.4849 0.8348 1.5068
H -0.4302 1.4763 -0.9383
H -0.8270 -0.2373 -2.7288
H -0.6083 -1.5698 -1.5003
H 1.4944 0.5976 -2.1659

16
C=C(C)[C@@H]1C[C@@H]1Br conformer 2, 2.63 kcal/mol
C -1.8209 0.0196 -0.8108
C -0.7213 -0.4308 -0.2044
C -0.7681 -1.4660 0.8787
C 0.6233 0.0694 -0.6247
C 1.7157 0.3565 0.3765
C 1.0846 1.4798 -0.3780
Br -0.0213 2.7147 0.5628
H -1.7665 0.7796 -1.5778
H -2.7999 -0.3526 -0.5423
H -0.4237 -1.0523 1.8277
H -1.7811 -1.8372 1.0174
H -0.1153 -2.3074 0.6417
H 0.9631 -0.3266 -1.5745
H 2.7340 0.0905 0.1354
H 1.4536 0.2785 1.4209
H 1.6437 1.9844 -1.1485